Bond lengths and angles of CO/C(CCC(=O)O)=N\Cc1cccs1, calculated (isolated molecules, atoms numbered as in the SMILES, hydrogens last):

{"bond": "C1-O2", "length_angstrom": 1.423}
{"bond": "O2-C3", "length_angstrom": 1.358}
{"bond": "C3-C4", "length_angstrom": 1.503}
{"bond": "C4-C5", "length_angstrom": 1.517}
{"bond": "C5-C6", "length_angstrom": 1.504}
{"bond": "C6=O7", "length_angstrom": 1.204}
{"bond": "C6-O8", "length_angstrom": 1.346}
{"bond": "C3=N9", "length_angstrom": 1.265}
{"bond": "N9-C10", "length_angstrom": 1.452}
{"bond": "C10-C11", "length_angstrom": 1.500}
{"bond": "C11:C12", "length_angstrom": 1.365}
{"bond": "C12:C13", "length_angstrom": 1.425}
{"bond": "C13:C14", "length_angstrom": 1.363}
{"bond": "C14:S15", "length_angstrom": 1.715}
{"bond": "S15:C11", "length_angstrom": 1.722}

{"angle": "C1-O2-C3", "value_degrees": 119.3}
{"angle": "O2-C3-C4", "value_degrees": 119.0}
{"angle": "O2-C3-N9", "value_degrees": 120.6}
{"angle": "C4-C3-N9", "value_degrees": 120.3}
{"angle": "C3-C4-C5", "value_degrees": 111.1}
{"angle": "C4-C5-C6", "value_degrees": 110.9}
{"angle": "C5-C6-O7", "value_degrees": 125.0}
{"angle": "C5-C6-O8", "value_degrees": 112.2}
{"angle": "O7-C6-O8", "value_degrees": 122.7}
{"angle": "C3-N9-C10", "value_degrees": 117.6}
{"angle": "N9-C10-C11", "value_degrees": 109.8}
{"angle": "C10-C11-C12", "value_degrees": 128.5}
{"angle": "C10-C11-S15", "value_degrees": 120.5}
{"angle": "C12-C11-S15", "value_degrees": 111.0}